Electron affinities of radicals, computed (gas phase, 298.15 K, ±1.9 kJ/mol):

radical: anion; electron affinity (kJ/mol)
- [CH2]S(=O)c1ccno1: [CH2-]S(=O)c1ccno1; 224.3
- [CH2]S(=O)(=O)CC(N)=S: [CH2-]S(=O)(=O)CC(N)=S; 269.3
- CS(=O)(=O)[CH]C(N)=S: CS(=O)(=O)[CH-]C(N)=S; 307.5
- CS(=O)(=O)CC([NH])=S: CS(=O)(=O)CC([NH-])=S; 324.2